# Proton affinities, computed (isolated molecules, 298.15 K, machine-learned potential, ±1.8 kJ/mol)

## CN(C)CNCS

ion formed,atom,proton affinity (kJ/mol)
C[NH+](C)CNCS,N,977
CN(C)C[NH2+]CS,N,922

## CN(C)CNCS(C)(=O)=O

ion formed,atom,proton affinity (kJ/mol)
C[NH+](C)CNCS(C)(=O)=O,N,999
CN(C)C[NH2+]CS(C)(=O)=O,N,911

## CNC

ion formed,atom,proton affinity (kJ/mol)
C[NH2+]C,N,929

## CNCBr

ion formed,atom,proton affinity (kJ/mol)
C[NH2+]CBr,N,870

## CNCC(=O)OC

ion formed,atom,proton affinity (kJ/mol)
C[NH2+]CC(=O)OC,N,934

## CNCC(C)C

ion formed,atom,proton affinity (kJ/mol)
C[NH2+]CC(C)C,N,950

## CNCC(F)(F)F

ion formed,atom,proton affinity (kJ/mol)
C[NH2+]CC(F)(F)F,N,882

## CNCC=O

ion formed,atom,proton affinity (kJ/mol)
C[NH2+]CC=O,N,919

## CNCN

ion formed,atom,proton affinity (kJ/mol)
C[NH2+]CN,N,948
CNC[NH3+],N,920

## CNCNC(C)=O

ion formed,atom,proton affinity (kJ/mol)
C[NH2+]CNC(C)=O,N,956
CNCNC(C)=[OH+],O,938

## CNCOC

ion formed,atom,proton affinity (kJ/mol)
C[NH2+]COC,N,921

## CNCOC(C)=O

ion formed,atom,proton affinity (kJ/mol)
C[NH2+]COC(C)=O,N,915